Electron affinities of radicals (computed, gas phase, 298.15 K, ±2 kJ/mol)

| radical | anion | electron affinity (kJ/mol) |
| --- | --- | --- |
| CCN1CCC(C)[CH]C1=O | CCN1CCC(C)[CH-]C1=O | 135 |